# Conformers (computed, isolated molecules, atoms numbered as in the SMILES, hydrogens last, from a machine-learned potential, ±0.4 kJ/mol)

## CC(=O)n1c(F)nnc1C(C)(C)C

conformer	shape	ΔE (kJ/mol)
1	C1-C2-N4-C5 0°; N8-C9-C10-C11 -117°	0.00
2	C1-C2-N4-C5 128°; N8-C9-C10-C11 12°	23.70

## CC(=O)n1cc(CO)c([N+](=O)[O-])n1

conformer	shape	ΔE (kJ/mol)
1	C1-C2-N4-C5 -180°; C5-C6-C7-O8 -112°; C6-C7-O8-H20 -71°; C6-C9-N10-O11 -7°; hydrogen bond O8-H···O11 2.13 Å	0.00
2	C1-C2-N4-C5 180°; C5-C6-C7-O8 0°; C6-C7-O8-H20 -180°; C6-C9-N10-O11 179°	3.82
3	C1-C2-N4-C5 -180°; C5-C6-C7-O8 3°; C6-C7-O8-H20 81°; C6-C9-N10-O11 179°	6.21
4	C1-C2-N4-C5 -179°; C5-C6-C7-O8 -110°; C6-C7-O8-H20 61°; C6-C9-N10-O11 20°	13.46
5	C1-C2-N4-C5 0°; C5-C6-C7-O8 -110°; C6-C7-O8-H20 -70°; C6-C9-N10-O11 -10°; hydrogen bond O8-H···O11 2.12 Å	25.55

## CC(=O)n1cc(N(O)CCC[C@H]2CC[C@H](S(N)(=O)=O)C2)nn1

conformer	shape	ΔE (kJ/mol)
1	C1-C2-N4-C5 -179°; C5-C6-N7-O8 3°; C6-N7-O8-H27 97°; C6-N7-C9-C10 -173°; N7-C9-C10-C11 75°; hydrogen bond O8-H···O19 1.93 Å	0.00
2	C1-C2-N4-C5 -179°; C5-C6-N7-O8 12°; C6-N7-O8-H27 -119°; C6-N7-C9-C10 168°; N7-C9-C10-C11 -65°	16.74
3	C1-C2-N4-C5 -179°; C5-C6-N7-O8 17°; C6-N7-O8-H27 -121°; C6-N7-C9-C10 -60°; N7-C9-C10-C11 -175°	17.13
4	C1-C2-N4-C5 -179°; C5-C6-N7-O8 15°; C6-N7-O8-H27 -121°; C6-N7-C9-C10 169°; N7-C9-C10-C11 -179°	18.07
5	C1-C2-N4-C5 179°; C5-C6-N7-O8 -14°; C6-N7-O8-H27 121°; C6-N7-C9-C10 -169°; N7-C9-C10-C11 176°	18.55

## CC(=O)n1cc2ccccc2n1

conformer	shape	ΔE (kJ/mol)
1	C1-C2-N4-C5 180°	0.00
2	C1-C2-N4-C5 0°	25.75

## CC(=O)n1ccc(O[C@H]2CC[C@H]3COC[C@H]32)c1

conformer	shape	ΔE (kJ/mol)
1	C1-C2-N4-C5 0°; C6-C7-O8-C9 179°; C7-O8-C9-C10 170°	0.00
2	C1-C2-N4-C5 -1°; C6-C7-O8-C9 179°; C7-O8-C9-C10 78°	1.04
3	C1-C2-N4-C5 -180°; C6-C7-O8-C9 -12°; C7-O8-C9-C10 174°	6.82
4	C1-C2-N4-C5 -1°; C6-C7-O8-C9 -2°; C7-O8-C9-C10 80°	9.44

## CC(=O)n1ccc(O[C@H]2CC[C@@H]3COC[C@H]32)c1

conformer	shape	ΔE (kJ/mol)
1	C1-C2-N4-C5 1°; C6-C7-O8-C9 -180°; C7-O8-C9-C10 165°	0.00
2	C1-C2-N4-C5 -1°; C6-C7-O8-C9 178°; C7-O8-C9-C10 76°	1.03
3	C1-C2-N4-C5 -179°; C6-C7-O8-C9 -178°; C7-O8-C9-C10 165°	1.76
4	C1-C2-N4-C5 180°; C6-C7-O8-C9 177°; C7-O8-C9-C10 76°	2.92